## Calculated isomers of C12H17NO2S (gas phase, 298.15 K, from a machine-learned potential, ±0.011 eV)

isomer: enthalpy above the lowest of these (eV)
CO/C(C[S@@](C)=O)=N\Cc1ccc(C)cc1: 0.113
CO/C(C[S@@](C)=O)=N/Cc1ccc(C)cc1: 0.000